Enthalpies of isomers, calculated (gas phase, 298.15 K)

C5H12N2O2 (±0.4 kcal/mol):

isomer: ΔH relative to the lowest isomer listed (kcal/mol)
COC(=O)[C@@H](N)CCN: 0.0
CN(C)COCC(N)=O: 7.9
CC(C)[C@@H](N)C[N+](=O)[O-]: 58.3
CC(C)CN(C)[N+](=O)[O-]: 73.9

C5H10O3 (±0.4 kcal/mol):

COCC(=O)CCO: 0.0
CCO[C@@H]1O[C@H]1OC: 23.8

C8H13N (±0.19 kcal/mol):

C=C(C)[C@@H]1C[N@@]1C1CC1: 0.0
C=C(C)[C@@H]1C[N@]1C1CC1: 2.0

C10H12O2 (±0.2 kcal/mol):

CO/C=C/c1ccc(OC)cc1: 0.0
CO/C=C\c1ccc(OC)cc1: 0.4